Isomers (calculated, isolated molecules, 298.15 K)

**C5H3N3O4 (±2 kJ/mol)**

isomer	ΔH relative to the lowest isomer listed (kJ/mol)
O=C(O)c1cnc([N+](=O)[O-])nc1	0.0
O=C(O)c1ncc([N+](=O)[O-])cn1	6.8
O=[N+]([O-])c1ccnc([N+](=O)[O-])c1	299.1

**C5H7NO4 (±1.9 kJ/mol)**

isomer	ΔH relative to the lowest isomer listed (kJ/mol)
CC(=O)NC(=O)CC(=O)O	0.0
CC(=O)N[C@H](C=O)C(=O)O	60.1
N#CCOC(=O)[C@H](O)CO	184.6
O=CCC(=O)O/N=C/CO	336.8
C=CCOC(=O)C[N+](=O)[O-]	451.8
O=C[C@H]1C[C@@H]([N+](=O)[O-])CO1	457.8

**C12H10N6 (±1.2 kJ/mol)**

isomer	ΔH relative to the lowest isomer listed (kJ/mol)
Cc1nc(/N=C/c2nncc3ccccc23)n[nH]1	0.0
Cc1nc(/N=C\c2nncc3ccccc23)n[nH]1	27.7

**C8H14NOP (±0.9 kJ/mol)**

isomer	ΔH relative to the lowest isomer listed (kJ/mol)
CP(C)/C=C(/C(N)=O)C1CC1	0.0
CP(C)/C=C(\C(N)=O)C1CC1	0.1